# Bond dissociation enthalpy by substituent (calculated, isolated molecules, 298.15 K, from a machine-learned potential, ±2 kJ/mol)

substituent,molecule,product,bond dissociation enthalpy (kJ/mol)
tert-butyl,CC(C)(C)c1ccc(N)cc1,CC(C)(C)c1c[c]c(N)cc1 + [H],472.2
methoxy,COc1ccc(N)cc1,COc1c[c]c(N)cc1 + [H],472.6
methyl,Cc1ccc(N)cc1,Cc1c[c]c(N)cc1 + [H],472.7
ethyl,CCc1ccc(N)cc1,CCc1c[c]c(N)cc1 + [H],472.7
aminomethyl,NCc1ccc(N)cc1,NCc1c[c]c(N)cc1 + [H],472.7
allyl,C=CCc1ccc(N)cc1,C=CCc1c[c]c(N)cc1 + [H],472.9
isopropenyl,C=C(C)c1ccc(N)cc1,C=C(C)c1c[c]c(N)cc1 + [H],473.2
methylperoxy,COOc1ccc(N)cc1,COOc1c[c]c(N)cc1 + [H],473.3
hydroperoxy,Nc1ccc(OO)cc1,Nc1[c]cc(OO)cc1 + [H],473.4
mercapto,Nc1ccc(S)cc1,Nc1[c]cc(S)cc1 + [H],473.4
propargyl,C#CCc1ccc(N)cc1,C#CCc1c[c]c(N)cc1 + [H],473.6
methylsulfinyl,CS(=O)c1ccc(N)cc1,CS(=O)c1c[c]c(N)cc1 + [H],473.6
acetyl,CC(=O)c1ccc(N)cc1,CC(=O)c1c[c]c(N)cc1 + [H],473.6
propynyl,CC#Cc1ccc(N)cc1,CC#Cc1c[c]c(N)cc1 + [H],473.7
chloromethyl,Nc1ccc(CCl)cc1,Nc1[c]cc(CCl)cc1 + [H],474.4
methylsulfonyl,CS(=O)(=O)c1ccc(N)cc1,CS(=O)(=O)c1c[c]c(N)cc1 + [H],475.9
trifluoromethyl,Nc1ccc(C(F)(F)F)cc1,Nc1[c]cc(C(F)(F)F)cc1 + [H],476.2
nitro,Nc1ccc([N+](=O)[O-])cc1,Nc1[c]cc([N+](=O)[O-])cc1 + [H],477.0